## Effects of one substituent (computed, isolated molecules, 298.15 K, from a machine-learned potential, ±2 kJ/mol)

### Bond dissociation enthalpy

substituent      molecule               product                        bond dissociation enthalpy (kJ/mol)
acetyl           CC(=O)c1cscc1Br        CC(=O)c1[c]scc1Br + [H]        491
ethyl            CCc1cscc1Br            CCc1[c]scc1Br + [H]            491
aminomethyl      NCc1cscc1Br            NCc1[c]scc1Br + [H]            492
dimethylamino    CN(C)c1cscc1Br         CN(C)c1[c]scc1Br + [H]         492
cyclopropyl      Brc1cscc1C1CC1         Brc1cs[c]c1C1CC1 + [H]         492
benzyl           Brc1cscc1Cc1ccccc1     Brc1cs[c]c1Cc1ccccc1 + [H]     492
H                Brc1ccsc1              Brc1c[c]sc1 + [H]              493
phenyl           Brc1cscc1-c1ccccc1     Brc1cs[c]c1-c1ccccc1 + [H]     493
hydroxymethyl    OCc1cscc1Br            OCc1[c]scc1Br + [H]            493
methoxy          COc1cscc1Br            COc1[c]scc1Br + [H]            496
acetamido        CC(=O)Nc1cscc1Br       CC(=O)Nc1[c]scc1Br + [H]       496
methoxycarbonyl  COC(=O)c1cscc1Br       COC(=O)c1[c]scc1Br + [H]       496
ethynyl          C#Cc1cscc1Br           C#Cc1[c]scc1Br + [H]           497
bromo            Brc1cscc1Br            Brc1[c]scc1Br + [H]            499
trifluoromethyl  FC(F)(F)c1cscc1Br      FC(F)(F)c1[c]scc1Br + [H]      499
chloro           Clc1cscc1Br            Clc1[c]scc1Br + [H]            500
formyl           O=Cc1cscc1Br           O=Cc1[c]scc1Br + [H]           500
hydroxy          Oc1cscc1Br             Oc1[c]scc1Br + [H]             501
methylsulfonyl   CS(=O)(=O)c1cscc1Br    CS(=O)(=O)c1[c]scc1Br + [H]    503
nitro            O=[N+]([O-])c1cscc1Br  O=[N+]([O-])c1[c]scc1Br + [H]  503

### Deprotonation enthalpy

substituent      molecule                        product                             deprotonation enthalpy (kJ/mol)
nitro            COCC(=O)c1cccc([N+](=O)[O-])c1  CO[CH-]C(=O)c1cccc([N+](=O)[O-])c1  1454
cyano            COCC(=O)c1cccc(C#N)c1           CO[CH-]C(=O)c1cccc(C#N)c1           1457
methylsulfonyl   COCC(=O)c1cccc(S(C)(=O)=O)c1    CO[CH-]C(=O)c1cccc(S(C)(=O)=O)c1    1459
trifluoromethyl  COCC(=O)c1cccc(C(F)(F)F)c1      CO[CH-]C(=O)c1cccc(C(F)(F)F)c1      1469
carbamoyl        COCC(=O)c1cccc(C(N)=O)c1        CO[CH-]C(=O)c1cccc(C(N)=O)c1        1471
acetyl           COCC(=O)c1cccc(C(C)=O)c1        CO[CH-]C(=O)c1cccc(C(C)=O)c1        1473
methoxycarbonyl  COCC(=O)c1cccc(C(=O)OC)c1       CO[CH-]C(=O)c1cccc(C(=O)OC)c1       1480
fluoro           COCC(=O)c1cccc(F)c1             CO[CH-]C(=O)c1cccc(F)c1             1481
hydroxymethyl    COCC(=O)c1cccc(CO)c1            CO[CH-]C(=O)c1cccc(CO)c1            1486
acetoxy          COCC(=O)c1cccc(OC(C)=O)c1       CO[CH-]C(=O)c1cccc(OC(C)=O)c1       1486
mercapto         COCC(=O)c1cccc(S)c1             CO[CH-]C(=O)c1cccc(S)c1             1487
hydroxy          COCC(=O)c1cccc(O)c1             CO[CH-]C(=O)c1cccc(O)c1             1489
phenyl           COCC(=O)c1cccc(-c2ccccc2)c1     CO[CH-]C(=O)c1cccc(-c2ccccc2)c1     1490
aminomethyl      COCC(=O)c1cccc(CN)c1            CO[CH-]C(=O)c1cccc(CN)c1            1491
methoxy          COCC(=O)c1cccc(OC)c1            CO[CH-]C(=O)c1cccc(OC)c1            1494
cyclopropyl      COCC(=O)c1cccc(C2CC2)c1         CO[CH-]C(=O)c1cccc(C2CC2)c1         1497
isopropyl        COCC(=O)c1cccc(C(C)C)c1         CO[CH-]C(=O)c1cccc(C(C)C)c1         1498
methyl           COCC(=O)c1cccc(C)c1             CO[CH-]C(=O)c1cccc(C)c1             1500
amino            COCC(=O)c1cccc(N)c1             CO[CH-]C(=O)c1cccc(N)c1             1502
dimethylamino    COCC(=O)c1cccc(N(C)C)c1         CO[CH-]C(=O)c1cccc(N(C)C)c1         1504

### Esterification with methanol with CO

substituent                molecule                         product                               reaction enthalpy (kJ/mol)
carboxy                    C#CCN(C(=O)O)C(=O)O              C#CCN(C(=O)O)C(=O)OC + O              -22
4-(trifluoromethyl)phenyl  C#CCN(C(=O)O)c1ccc(C(F)(F)F)cc1  C#CCN(C(=O)OC)c1ccc(C(F)(F)F)cc1 + O  -20
cyanomethyl                C#CCN(CC#N)C(=O)O                C#CCN(CC#N)C(=O)OC + O                -20
H                          C#CCNC(=O)O                      C#CCNC(=O)OC + O                      -18
tert-butyl                 C#CCN(C(=O)O)C(C)(C)C            C#CCN(C(=O)OC)C(C)(C)C + O            -17
dimethylamino              C#CCN(C(=O)O)N(C)C               C#CCN(C(=O)OC)N(C)C + O               -17